Enthalpies of isomers (calculated, gas phase, 298.15 K)

C13H14O4 (±1.1 kJ/mol):

isomer,ΔH relative to the lowest isomer listed (kJ/mol)
CC(=O)OCC(=O)/C=C(/O)Cc1ccccc1,38.9
CC(=O)OCC(=O)/C=C(\O)Cc1ccccc1,0.0

C16H27BrN4O (±4 kJ/mol):

isomer,ΔH relative to the lowest isomer listed (kJ/mol)
C[C@@H](N(C#N)C1CC1)[C@@]1(NC[C@@H]2C[C@@H]2Br)CC[C@H](N(C)O)C1,198.9
C=Cc1nc(Br)c([C@@](C)(N2CCC[C@@H](NO)C2)C(C)(C)C)[nH]1,0.0

C11H19ClN2O3S (±1.2 kJ/mol):

isomer,ΔH relative to the lowest isomer listed (kJ/mol)
O=C(N[C@@H]1CS[C@@H](O)[C@H](Cl)C1)N[C@H]1CCCCO1,17.0
O=C(N[C@@H]1CS[C@H](O)[C@@H](Cl)C1)N[C@H]1CCCCO1,0.5
O=C(N[C@@H]1CS[C@H](O)[C@H](Cl)C1)N[C@@H]1CCCCO1,0.0

C12H12O3 (±1 kJ/mol):

isomer,ΔH relative to the lowest isomer listed (kJ/mol)
O=C/C=C\C(=O)OCCc1ccccc1,9.4
O=C/C=C/C(=O)OCCc1ccccc1,0.0

C7H9BrO2 (±0.8 kJ/mol):

isomer,ΔH relative to the lowest isomer listed (kJ/mol)
CC(=O)CC(=O)/C=C\CBr,9.5
CC(=O)CC(=O)/C=C/CBr,0.0

C6H7NO (±0.8 kJ/mol):

isomer,ΔH relative to the lowest isomer listed (kJ/mol)
NC(=O)[C@@H]1[C@@H]2C=C[C@@H]21,8.4
NC(=O)[C@H]1[C@@H]2C=C[C@@H]21,0.0

C14H11NO (±3 kJ/mol):

isomer,ΔH relative to the lowest isomer listed (kJ/mol)
C#CC(=C)CO/C=C\c1ccc(C#N)cc1,231.2
C(#COc1ccccc1)Cc1ccncc1,167.9
C#CCCC(=O)/C=C/c1ccc(C#N)cc1,139.6
CC#C/C=C/C(=O)Cc1ccc(C#N)cc1,127.1
N#Cc1ccc(/C=C/C=C/C=C/C=O)cc1,61.2
N#Cc1ccc(C/C=C/c2ccco2)cc1,26.3
C/C(=C\c1ccco1)c1ccc(C#N)cc1,15.7
O=C=C(Cc1ccncc1)c1ccccc1,0.0

C14H12O3 (±1.1 kJ/mol):

isomer,ΔH relative to the lowest isomer listed (kJ/mol)
O=C(/C=C\c1ccco1)COc1ccccc1,12.9
O=C(/C=C/c1ccco1)COc1ccccc1,0.0